Calculated reaction thermochemistry (isolated molecules, 298.15 K, machine-learned potential, ±3 kJ/mol):

| reaction | type | heat of reaction (kJ/mol) | ΔG (kJ/mol) | log10 K |
| --- | --- | --- | --- | --- |
| CC(=O)C=CC=CN + CN ⇌ CN=C(C)C=CC=CN + O | imine formation with methylamine | 1.8 | 5.1 | -0.9 |
| CC(=O)C=CC=CN + C ⇌ C=CN + CC=CC(C)=O | exchange of groups with methane | 42.3 | 33.7 | -5.9 |
| CC(=O)NC=CC=CN + C ⇌ C=CN + CC=CNC(C)=O | exchange of groups with methane | 43.9 | 32.2 | -5.6 |
| CC(=O)NC=CC=CN + BrBr ⇌ CC(=O)NC(Br)C(Br)C=CN | addition of bromine to the C=C bond | -92.1 | -47.0 | 8.2 |
| CC(=O)OC=CC=CN + BrBr ⇌ CC(=O)OC=CC(Br)C(N)Br | addition of bromine to the C=C bond | -97.4 | -47.0 | 8.2 |
| CC(=O)OC=CC=CN + C=C ⇌ CC(=O)OC1C=CC(N)CC1 | Diels-Alder reaction with ethylene | -150.6 | -90.2 | 15.8 |
| CC=CC=CNC(C)=O + Cl ⇌ CC=CC(Cl)CNC(C)=O | addition of hydrogen chloride to the C=C bond | -38.9 | 5.8 | -1.0 |
| CC=CC=CNC(C)=O + O ⇌ CCC(O)C=CNC(C)=O | addition of water to the C=C bond | -23.3 | 24.0 | -4.2 |
| COC=CC=CC=O + Br ⇌ COCC(Br)C=CC=O | addition of hydrogen bromide to the C=C bond | -26.4 | 15.1 | -2.6 |
| COC=CC=CC=O + ClCl ⇌ O=CC=CC=COCCl + Cl | chlorination of a saturated carbon | -119.7 | -117.4 | 20.6 |
| COC=CC=CN + C=CC=C ⇌ COC=CC1CC=CCC1N | Diels-Alder reaction with 1,3-butadiene | -132.4 | -69.2 | 12.1 |
| COC=CC=CN + Br ⇌ COC(Br)CC=CN | addition of hydrogen bromide to the C=C bond | -63.3 | -17.6 | 3.1 |
| COC=CC=C[SiH3] + O ⇌ COC=CCC(O)[SiH3] | addition of water to the C=C bond | -1.3 | 45.2 | -7.9 |
| COC=CC=C[SiH3] + O ⇌ COCC(O)C=C[SiH3] | addition of water to the C=C bond | -12.3 | 33.1 | -5.8 |
| COCC=CC=CN + C ⇌ C=CC=CN + CCOC | exchange of groups with methane | 16.0 | 8.6 | -1.5 |
| COCC=CC=CN + C ⇌ CC=CC=CN + COC | exchange of groups with methane | 20.4 | 14.1 | -2.5 |
| CP(C)C=CC=CO + Br ⇌ CP(C)C(Br)CC=CO | addition of hydrogen bromide to the C=C bond | -52.0 | -3.2 | 0.6 |
| CP(C)C=CC=CO + C=CC=C ⇌ CP(C)C=CC1CC=CCC1O | Diels-Alder reaction with 1,3-butadiene | -144.1 | -80.1 | 14.0 |
| CP(C)C=CC=CS + BrBr ⇌ CP(C)C=CC(Br)C(S)Br | addition of bromine to the C=C bond | -85.0 | -35.8 | 6.3 |
| CP(C)C=CC=CS + BrBr ⇌ CP(C)C(Br)C(Br)C=CS | addition of bromine to the C=C bond | -95.9 | -47.7 | 8.4 |
| CSC=CC=CC(=O)O + BrBr ⇌ CSC=CC(Br)C(Br)C(=O)O | addition of bromine to the C=C bond | -71.2 | -24.9 | 4.4 |
| CSC=CC=CC(=O)O + Cl ⇌ CSC(Cl)CC=CC(=O)O | addition of hydrogen chloride to the C=C bond | -28.4 | 14.0 | -2.5 |
| CSC=CC=CC=O + Br ⇌ CSCC(Br)C=CC=O | addition of hydrogen bromide to the C=C bond | -38.6 | 7.0 | -1.2 |
| CSC=CC=CC=O + Br ⇌ CSC=CCC(Br)C=O | addition of hydrogen bromide to the C=C bond | -33.8 | 13.0 | -2.3 |